**Bonds broken and formed (calculated, isolated molecules, 298.15 K, bond dissociation enthalpies in kJ/mol, ±2 kJ/mol)**

CC(=O)OCC(C)S + F → CC(=O)OCF + CCS: ΔH 47 kJ/mol
  broken: C-C in CC(=O)OCC(C)S 350, F-H in F 570
  formed: C-F in CC(=O)OCF 481, C-H in CCS 392

CC(Br)CN(C)C + ClCl → Cl + CC(Br)CN(C)CCl: ΔH -142 kJ/mol
  broken: H-C in CC(Br)CN(C)C 388, Cl-Cl in ClCl 242
  formed: H-Cl in Cl 431, C-Cl in CC(Br)CN(C)CCl 341

CC(Br)CS(C)(=O)=O + OO → CS(=O)(=O)CC(Br)CO + O: ΔH -262 kJ/mol
  broken: C-H in CC(Br)CS(C)(=O)=O 419, O-O in OO 210
  formed: C-O in CS(=O)(=O)CC(Br)CO 395, H-O in O 496

CC(Br)C[N+](=O)[O-] + CCl → C + O=[N+]([O-])CC(Br)CCl: ΔH -10 kJ/mol
  broken: H-C in CC(Br)C[N+](=O)[O-] 420, C-Cl in CCl 350
  formed: H-C in C 438, C-Cl in O=[N+]([O-])CC(Br)CCl 342

CC(C#N)CC(C)(C)C + ClCl → CC(C)(C)CC(Cl)C#N + CCl: ΔH -65 kJ/mol
  broken: C-C in CC(C#N)CC(C)(C)C 335, Cl-Cl in ClCl 242
  formed: C-Cl in CC(C)(C)CC(Cl)C#N 292, C-Cl in CCl 350

CC(C#N)CC(F)(F)F + O → OC(F)(F)F + CC(C)C#N: ΔH 2 kJ/mol
  broken: C-C in CC(C#N)CC(F)(F)F 418, O-H in O 496
  formed: C-O in OC(F)(F)F 480, C-H in CC(C)C#N 432